Reaction energies (computed, isolated molecules, 298.15 K, from a machine-learned potential, ±0.03 eV):

| reaction | type | ΔH (eV) |
| --- | --- | --- |
| O=C(O)CC(=O)Oc1ccc(Cl)cc1 + chlorine, ClCl -> O=C(O)C(Cl)C(=O)Oc1ccc(Cl)cc1 + hydrogen chloride, Cl | chlorination of a saturated carbon | -0.905 |
| O=C(O)CC(=O)Oc1ccc(Cl)cc1 + methylamine, CN -> CNC(=O)CC(=O)Oc1ccc(Cl)cc1 + water, O | condensation of the acid with methylamine | -0.402 |
| O=C(O)CC(=O)Oc1ccc(Cl)cc1 + chlorine, ClCl -> O=C(O)CC(=O)Oc1ccc(Cl)cc1Cl + hydrogen chloride, Cl | chlorination of the aromatic ring | -1.195 |
| O=C(O)CC(=O)Oc1ccc(Cl)cc1 -> CC(=O)Oc1ccc(Cl)cc1 + carbon dioxide, O=C=O | loss of carbon dioxide | -0.437 |
| CC(=O)OC(=S)CC1CC1 + chlorine, ClCl -> CC(=O)OC(=S)CC1(Cl)CC1 + hydrogen chloride, Cl | chlorination of a saturated carbon | -1.264 |
| CC(=O)OC(=S)CC1CC1 + methane, C -> CC(=O)OC=S + ethylcyclopropane, CCC1CC1 | exchange of groups with methane | 0.224 |
| CC(=O)OC(=S)CC1CC1 + water, O -> acetic acid, CC(=O)O + OC(=S)CC1CC1 | hydrolysis of the C(=O)-O bond | -0.492 |
| CC(=O)OC(=S)CC1CC1 + methane, C -> CC(=O)OC(C)=S + methylcyclopropane, CC1CC1 | exchange of groups with methane | 0.106 |
| NC(=O)CC(O)c1ccccc1 + chlorine, ClCl -> NC(=O)CC(O)c1ccccc1Cl + hydrogen chloride, Cl | chlorination of the aromatic ring | -1.316 |
| NC(=O)CC(O)c1ccccc1 -> NC(=O)C=Cc1ccccc1 + water, O | loss of water | 0.398 |
| NC(=O)CC(O)c1ccccc1 + methane, C -> CCC(O)c1ccccc1 + formamide, NC=O | exchange of groups with methane | 0.474 |
| NC(=O)CC(O)c1ccccc1 -> NC(=O)CC(=O)c1ccccc1 + hydrogen, [H][H] | loss of hydrogen from the alcohol | 0.637 |
| OB(O)C1C=N1 + hydrogen, [H][H] -> OB(O)C1CN1 | hydrogenation of the C=N bond | -1.564 |
| OB(O)C1C=N1 + chlorine, ClCl -> OB(O)C1(Cl)C=N1 + hydrogen chloride, Cl | chlorination of a saturated carbon | -1.383 |
| O=P(O)(O)C1CCCC(Br)C1 -> O=P(O)(O)C1C=CCCC1 + hydrogen bromide, Br | loss of hydrogen bromide | 0.799 |
| O=P(O)(O)C1CCCC(Br)C1 -> O=P(O)(O)C1CC=CCC1 + hydrogen bromide, Br | loss of hydrogen bromide | 0.792 |
| O=P(O)(O)C1CCCC(Br)C1 + ammonia, N -> NC1CCCC(P(=O)(O)O)C1 + hydrogen bromide, Br | exchange of bromine for amino | 0.228 |
| N#CCC(Cl)CC1CC1 + methane, C -> hydrogen cyanide, C#N + CCC(Cl)CC1CC1 | exchange of groups with methane | 0.367 |
| N#CCC(Cl)CC1CC1 -> N#CCC=CC1CC1 + hydrogen chloride, Cl | loss of hydrogen chloride | 0.671 |
| N#CCC(Cl)CC1CC1 + methane, C -> acetonitrile, CC#N + CC(Cl)CC1CC1 | exchange of groups with methane | 0.024 |
| N#CCC(Cl)CC1CC1 + hydrogen, [H][H] -> CC(C)CC(Cl)CC#N | opening of the three-membered ring with hydrogen | -1.617 |
| O=c1ccoc(C(F)F)c1 + chlorine, ClCl -> O=c1cc(C(F)F)occ1Cl + hydrogen chloride, Cl | chlorination of the aromatic ring | -1.102 |
| O=c1ccoc(C(F)F)c1 + nitric acid, O[N+](=O)[O-] -> O=c1ccoc(C(F)F)c1[N+](=O)[O-] + water, O | nitration of the aromatic ring with nitric acid | -0.780 |
| O=c1ccoc(C(F)F)c1 + chlorine, ClCl -> O=c1ccoc(C(F)F)c1Cl + hydrogen chloride, Cl | chlorination of the aromatic ring | -1.065 |
| O=c1ccoc(C(F)F)c1 + chlorine, ClCl -> O=c1ccoc(C(F)(F)Cl)c1 + hydrogen chloride, Cl | chlorination of a saturated carbon | -1.216 |